Effects of one substituent, computed (isolated molecules, 298.15 K, from a machine-learned potential, ±0.02 eV):

Bond dissociation enthalpy:

| substituent | molecule | product | bond dissociation enthalpy (eV) |
| --- | --- | --- | --- |
| tert-butyl | CC(C)(C)COCCN | CC(C)(C)C[O] + [CH2]CN | 3.753 |
| acetoxy | CC(=O)OCOCCN | CC(=O)OC[O] + [CH2]CN | 3.764 |
| benzyl | NCCOCCc1ccccc1 | [CH2]CN + [O]CCc1ccccc1 | 3.792 |
| ethyl | CCCOCCN | CCC[O] + [CH2]CN | 3.774 |
| ethynyl | C#CCOCCN | C#CC[O] + [CH2]CN | 3.829 |
| H | COCCN | C[O] + [CH2]CN | 3.770 |
| isopropyl | CC(C)COCCN | CC(C)C[O] + [CH2]CN | 3.771 |
| hydroxy | NCCOCO | [CH2]CN + [O]CO | 3.793 |
| acetyl | CC(=O)COCCN | CC(=O)C[O] + [CH2]CN | 3.742 |
| carbamoyl | NCCOCC(N)=O | [CH2]CN + NC(=O)C[O] | 3.801 |
| nitro | NCCOC[N+](=O)[O-] | [CH2]CN + [O]C[N+](=O)[O-] | 3.868 |
| dimethylamino | CN(C)COCCN | CN(C)C[O] + [CH2]CN | 3.747 |
| phenyl | NCCOCc1ccccc1 | [CH2]CN + [O]Cc1ccccc1 | 3.779 |
| dimethylphosphino | CP(C)COCCN | CP(C)C[O] + [CH2]CN | 3.449 |
| trifluoromethyl | NCCOCC(F)(F)F | [CH2]CN + [O]CC(F)(F)F | 3.823 |
| cyano | N#CCOCCN | N#CC[O] + [CH2]CN | 3.897 |
| methylthio | CSCOCCN | CSC[O] + [CH2]CN | 3.731 |
| formyl | NCCOCC=O | [CH2]CN + [O]CC=O | 3.786 |
| methylsulfonyl | CS(=O)(=O)COCCN | CS(=O)(=O)C[O] + [CH2]CN | 3.913 |
| chloro | NCCOCCl | [CH2]CN + [O]CCl | 3.796 |

| substituent | molecule | product | bond dissociation enthalpy (eV) |
| --- | --- | --- | --- |
| H | N#Cc1nc2ccccc2[nH]1 | N#Cc1nc2[c]cccc2[nH]1 + [H] | 4.991 |
| vinyl | C=Cc1ccc2nc(C#N)[nH]c2c1 | C=Cc1c[c]c2nc(C#N)[nH]c2c1 + [H] | 4.986 |
| ethyl | CCc1ccc2nc(C#N)[nH]c2c1 | CCc1c[c]c2nc(C#N)[nH]c2c1 + [H] | 4.983 |
| hydroxymethyl | N#Cc1nc2ccc(CO)cc2[nH]1 | N#Cc1nc2[c]cc(CO)cc2[nH]1 + [H] | 4.989 |
| benzyl | N#Cc1nc2ccc(Cc3ccccc3)cc2[nH]1 | N#Cc1nc2[c]cc(Cc3ccccc3)cc2[nH]1 + [H] | 4.980 |
| cyano | N#Cc1ccc2nc(C#N)[nH]c2c1 | N#Cc1c[c]c2nc(C#N)[nH]c2c1 + [H] | 5.022 |
| acetamido | CC(=O)Nc1ccc2nc(C#N)[nH]c2c1 | CC(=O)Nc1c[c]c2nc(C#N)[nH]c2c1 + [H] | 4.995 |
| methylsulfonyl | CS(=O)(=O)c1ccc2nc(C#N)[nH]c2c1 | CS(=O)(=O)c1c[c]c2nc(C#N)[nH]c2c1 + [H] | 5.014 |
| amino | N#Cc1nc2ccc(N)cc2[nH]1 | N#Cc1nc2[c]cc(N)cc2[nH]1 + [H] | 4.985 |
| trifluoromethyl | N#Cc1nc2ccc(C(F)(F)F)cc2[nH]1 | N#Cc1nc2[c]cc(C(F)(F)F)cc2[nH]1 + [H] | 5.019 |
| methoxy | COc1ccc2nc(C#N)[nH]c2c1 | COc1c[c]c2nc(C#N)[nH]c2c1 + [H] | 4.990 |
| tert-butyl | CC(C)(C)c1ccc2nc(C#N)[nH]c2c1 | CC(C)(C)c1c[c]c2nc(C#N)[nH]c2c1 + [H] | 4.975 |
| nitro | N#Cc1nc2ccc([N+](=O)[O-])cc2[nH]1 | N#Cc1nc2[c]cc([N+](=O)[O-])cc2[nH]1 + [H] | 5.026 |
| carbamoyl | N#Cc1nc2ccc(C(N)=O)cc2[nH]1 | N#Cc1nc2[c]cc(C(N)=O)cc2[nH]1 + [H] | 5.000 |
| fluoro | N#Cc1nc2ccc(F)cc2[nH]1 | N#Cc1nc2[c]cc(F)cc2[nH]1 + [H] | 5.008 |
| acetoxy | CC(=O)Oc1ccc2nc(C#N)[nH]c2c1 | CC(=O)Oc1c[c]c2nc(C#N)[nH]c2c1 + [H] | 5.004 |
| acetyl | CC(=O)c1ccc2nc(C#N)[nH]c2c1 | CC(=O)c1c[c]c2nc(C#N)[nH]c2c1 + [H] | 4.999 |
| methylthio | CSc1ccc2nc(C#N)[nH]c2c1 | CSc1c[c]c2nc(C#N)[nH]c2c1 + [H] | 4.982 |
| bromo | N#Cc1nc2ccc(Br)cc2[nH]1 | N#Cc1nc2[c]cc(Br)cc2[nH]1 + [H] | 5.000 |
| isopropyl | CC(C)c1ccc2nc(C#N)[nH]c2c1 | CC(C)c1c[c]c2nc(C#N)[nH]c2c1 + [H] | 4.979 |

Imine formation with methylamine with CN:

| substituent | molecule | product | reaction enthalpy (eV) |
| --- | --- | --- | --- |
| H | 2-(2-oxopropyl)furan (CC(=O)Cc1ccco1) | CN=C(C)Cc1ccco1 + O | -0.017 |
| phenoxy | O=C(COc1ccccc1)Cc1ccco1 | CN=C(COc1ccccc1)Cc1ccco1 + O | -0.068 |
| methyl | CCC(=O)Cc1ccco1 | CCC(Cc1ccco1)=NC + O | 0.011 |
| dimethylphosphino | CP(C)CC(=O)Cc1ccco1 | CN=C(Cc1ccco1)CP(C)C + O | 0.000 |
| hydroxy | O=C(CO)Cc1ccco1 | CN=C(CO)Cc1ccco1 + O | -0.072 |
| trifluoromethyl | O=C(Cc1ccco1)CC(F)(F)F | CN=C(Cc1ccco1)CC(F)(F)F + O | -0.089 |